Conformers, calculated (gas phase, atoms numbered as in the SMILES, hydrogens last, ±0.1 kcal/mol)

CC(=O)N1[C@@H](C=O)S[C@@H]2CSCS[C@@H]21:

conformer  shape                                energy above the lowest (kcal/mol)
1          C1-C2-N4-C5 -169°; N4-C5-C6-O7 19°   0.00
2          C1-C2-N4-C5 -169°; N4-C5-C6-O7 19°   0.48
3          C1-C2-N4-C5 17°; N4-C5-C6-O7 10°     2.19
4          C1-C2-N4-C5 178°; N4-C5-C6-O7 -154°  2.23
5          C1-C2-N4-C5 16°; N4-C5-C6-O7 9°      2.56

CC(=O)N1[C@@H](C=O)S[C@H]2CSCS[C@@H]21:

conformer  shape                                                                            energy above the lowest (kcal/mol)
1          C1-C2-N4-C5 -169°; N4-C5-C6-O7 -155°; S8 on C9 equatorial; N4 on C14 equatorial  0.00
2          C1-C2-N4-C5 -167°; N4-C5-C6-O7 11°; S8 on C9 equatorial; N4 on C14 equatorial    0.76
3          C1-C2-N4-C5 28°; N4-C5-C6-O7 -145°; S8 on C9 equatorial; N4 on C14 equatorial    2.21
4          C1-C2-N4-C5 -175°; N4-C5-C6-O7 -155°                                             3.14

CC(=O)N1[C@@H]2SCSC[C@@H]2S[C@@H]1C=O:

conformer  shape                                                                           energy above the lowest (kcal/mol)
1          C1-C2-N4-C5 -8°; S11-C12-C13-O14 -114°                                          0.00
2          C1-C2-N4-C5 -179°; S11-C12-C13-O14 112°                                         0.41
3          C1-C2-N4-C5 -177°; S11-C12-C13-O14 110°; N4 on C5 equatorial; S11 on C10 axial  0.64
4          C1-C2-N4-C5 -3°; S11-C12-C13-O14 -95°                                           1.94

CC(=O)N1[C@@H]2SCSC[C@H]2S[C@@H]1C=O:

conformer  shape                                                                                 energy above the lowest (kcal/mol)
1          C1-C2-N4-C5 11°; S11-C12-C13-O14 -104°; N4 on C5 equatorial; S11 on C10 equatorial    0.00
2          C1-C2-N4-C5 14°; S11-C12-C13-O14 9°; N4 on C5 equatorial; S11 on C10 equatorial       1.52
3          C1-C2-N4-C5 -176°; S11-C12-C13-O14 -109°; N4 on C5 equatorial; S11 on C10 equatorial  1.99
4          C1-C2-N4-C5 8°; S11-C12-C13-O14 -101°                                                 3.71

ClCBCBr:

conformer  shape                                 energy above the lowest (kcal/mol)
1          Cl1-C2-B3-C4 -5°; C2-B3-C4-Br5 94°    0.00
2          Cl1-C2-B3-C4 93°; C2-B3-C4-Br5 94°    0.61
3          Cl1-C2-B3-C4 93°; C2-B3-C4-Br5 -3°    2.45
4          Cl1-C2-B3-C4 -180°; C2-B3-C4-Br5 -1°  4.03

C=C[C@@H](S)N/C=C/COC:

conformer  shape                                                                                     energy above the lowest (kcal/mol)
1          C1-C2-C3-S4 -6°; C2-C3-S4-H15 174°; C2-C3-N5-C6 166°; C3-N5-C6-C7 -14°; C6-C7-C8-O9 113°  0.00
2          C1-C2-C3-S4 108°; C2-C3-S4-H15 50°; C2-C3-N5-C6 81°; C3-N5-C6-C7 -13°; C6-C7-C8-O9 116°   1.13
3          C1-C2-C3-S4 -116°; C2-C3-S4-H15 50°; C2-C3-N5-C6 84°; C3-N5-C6-C7 -17°; C6-C7-C8-O9 -16°  1.47
4          C1-C2-C3-S4 106°; C2-C3-S4-H15 50°; C2-C3-N5-C6 81°; C3-N5-C6-C7 -15°; C6-C7-C8-O9 -118°  1.56
5          C1-C2-C3-S4 115°; C2-C3-S4-H15 177°; C2-C3-N5-C6 69°; C3-N5-C6-C7 14°; C6-C7-C8-O9 116°   1.77